**Electron affinities of radicals (calculated, gas phase, 298.15 K, ±2 kJ/mol)**

| radical | anion | electron affinity (kJ/mol) |
| --- | --- | --- |
| C=C(C)C=NOC(=O)[CH]Oc1ccccc1 | C=C(C)C=NOC(=O)[CH-]Oc1ccccc1 | 193 |
| CS[CH]C(=O)C=CO | CS[CH-]C(=O)C=CO | 210 |
| CSCC(=O)C=C[O] | CSCC(=O)C=C[O-] | 290 |
| CCc1cccnc1C([O])=O | CCc1cccnc1C(=O)[O-] | 349 |